Torsional profiles, calculated (isolated molecules, the rest relaxed at each angle, atoms numbered as in the SMILES, hydrogens last, from a machine-learned potential, ±0.1 kcal/mol)

CO[C@@H]1N[C@@H]1Cl:

| C1-O2-C3-N4 angle (degrees) | relative energy (kcal/mol) |
| --- | --- |
| -150 | 3.4 |
| -120 | 2.5 |
| -90 | 0.4 |
| -60 | 0.3 |
| -30 | 1.5 |
| 0 | 1.3 |
| 30 | 1.9 |
| 60 | 3.4 |
| 90 | 5.2 |
| 120 | 4.2 |
| 150 | 0.7 |
| 180 | 1.6 |

[SiH3]C/C=C/Cl:

| Si1-C2-C3-C4 angle (degrees) | relative energy (kcal/mol) |
| --- | --- |
| -150 | 1.6 |
| -120 | 0.1 |
| -90 | 0.3 |
| -60 | 1.5 |
| -30 | 1.7 |
| 0 | 1.3 |
| 30 | 1.7 |
| 60 | 1.5 |
| 90 | 0.3 |
| 120 | 0.1 |
| 150 | 1.6 |
| 180 | 3.1 |

C#CCc1cccs1:

| C2-C3-C4-C5 angle (degrees) | relative energy (kcal/mol) |
| --- | --- |
| -150 | 0.5 |
| -120 | 0.5 |
| -90 | 0.8 |
| -60 | 1.0 |
| -30 | 0.4 |
| 0 | 0.0 |
| 30 | 0.4 |
| 60 | 1.0 |
| 90 | 0.8 |
| 120 | 0.5 |
| 150 | 0.5 |
| 180 | 0.8 |

CC/C=C/c1cccs1:

| C3-C4-C5-C6 angle (degrees) | relative energy (kcal/mol) |
| --- | --- |
| -150 | 0.7 |
| -120 | 2.8 |
| -90 | 4.0 |
| -60 | 2.7 |
| -30 | 1.4 |
| 0 | 1.2 |
| 30 | 1.4 |
| 60 | 2.7 |
| 90 | 4.0 |
| 120 | 2.8 |
| 150 | 0.7 |
| 180 | 0.0 |

CCN(C)C=O:

| C1-C2-N3-C4 angle (degrees) | relative energy (kcal/mol) |
| --- | --- |
| -150 | 2.8 |
| -120 | 1.0 |
| -90 | 0.0 |
| -60 | 0.4 |
| -30 | 1.8 |
| 0 | 2.9 |
| 30 | 1.8 |
| 60 | 0.4 |
| 90 | 0.0 |
| 120 | 1.0 |
| 150 | 2.8 |
| 180 | 4.8 |